Computed conformers (isolated molecules, atoms numbered as in the SMILES, hydrogens last, from a machine-learned potential, ±0.4 kJ/mol):

**C#CCCSC(=O)C[N+](=O)[O-]**

conformer	shape	energy above the lowest (kJ/mol)
1	C2-C3-C4-S5 64°; C3-C4-S5-C6 79°; C4-S5-C6-O7 0°; S5-C6-C8-N9 -177°; C6-C8-N9-O10 87°	0.0
2	C2-C3-C4-S5 -177°; C3-C4-S5-C6 -79°; C4-S5-C6-O7 1°; S5-C6-C8-N9 -168°; C6-C8-N9-O10 -97°	0.5
3	C2-C3-C4-S5 178°; C3-C4-S5-C6 79°; C4-S5-C6-O7 1°; S5-C6-C8-N9 -180°; C6-C8-N9-O10 -90°	0.6

**C#CCCSC(=O)Cc1ccc(OC)cc1**

conformer	shape	energy above the lowest (kJ/mol)
1	C2-C3-C4-S5 65°; C3-C4-S5-C6 78°; C4-S5-C6-O7 4°; S5-C6-C8-C9 94°; C6-C8-C9-C10 -105°	0.0
2	C2-C3-C4-S5 178°; C3-C4-S5-C6 80°; C4-S5-C6-O7 -2°; S5-C6-C8-C9 -95°; C6-C8-C9-C10 -74°	0.4
3	C2-C3-C4-S5 178°; C3-C4-S5-C6 80°; C4-S5-C6-O7 -2°; S5-C6-C8-C9 -97°; C6-C8-C9-C10 -80°	0.5
4	C2-C3-C4-S5 178°; C3-C4-S5-C6 81°; C4-S5-C6-O7 0°; S5-C6-C8-C9 -90°; C6-C8-C9-C10 -61°	0.7

**C#CCSC(=O)CC(C)(C)C**

conformer	shape	energy above the lowest (kJ/mol)
1	C2-C3-S4-C5 -84°; C3-S4-C5-O6 -5°; S4-C5-C7-C8 -109°; C5-C7-C8-C9 -67°	0.0
2	C2-C3-S4-C5 179°; C3-S4-C5-O6 -1°; S4-C5-C7-C8 -111°; C5-C7-C8-C9 -67°	1.1
3	C2-C3-S4-C5 88°; C3-S4-C5-O6 1°; S4-C5-C7-C8 -114°; C5-C7-C8-C9 54°	1.8
4	C2-C3-S4-C5 -180°; C3-S4-C5-O6 0°; S4-C5-C7-C8 -180°; C5-C7-C8-C9 -62°	4.9

**C#CCSC(=O)CC(F)F**

conformer	shape	energy above the lowest (kJ/mol)
1	C2-C3-S4-C5 -85°; C3-S4-C5-O6 -3°; S4-C5-C7-C8 136°; C5-C7-C8-F9 174°	0.0
2	C2-C3-S4-C5 172°; C3-S4-C5-O6 1°; S4-C5-C7-C8 -137°; C5-C7-C8-F9 -173°	0.1
3	C2-C3-S4-C5 176°; C3-S4-C5-O6 -3°; S4-C5-C7-C8 -76°; C5-C7-C8-F9 -60°	5.9
4	C2-C3-S4-C5 -179°; C3-S4-C5-O6 -1°; S4-C5-C7-C8 -97°; C5-C7-C8-F9 -57°	10.3

**C#CCSC(=O)CC1CC1**

conformer	shape	energy above the lowest (kJ/mol)
1	C2-C3-S4-C5 180°; C3-S4-C5-O6 0°; S4-C5-C7-C8 -114°; C5-C7-C8-C9 84°	0.0
2	C2-C3-S4-C5 88°; C3-S4-C5-O6 4°; S4-C5-C7-C8 -145°; C5-C7-C8-C9 156°	0.9
3	C2-C3-S4-C5 180°; C3-S4-C5-O6 -3°; S4-C5-C7-C8 -89°; C5-C7-C8-C9 -78°	1.4
4	C2-C3-S4-C5 -173°; C3-S4-C5-O6 -2°; S4-C5-C7-C8 -83°; C5-C7-C8-C9 -147°	1.5

**C#CCSC(=O)CC=C**

conformer	shape	energy above the lowest (kJ/mol)
1	C2-C3-S4-C5 -179°; C3-S4-C5-O6 0°; S4-C5-C7-C8 120°; C5-C7-C8-C9 -122°	0.0
2	C2-C3-S4-C5 -179°; C3-S4-C5-O6 -1°; S4-C5-C7-C8 129°; C5-C7-C8-C9 -125°	0.1
3	C2-C3-S4-C5 99°; C3-S4-C5-O6 2°; S4-C5-C7-C8 118°; C5-C7-C8-C9 -121°	0.6
4	C2-C3-S4-C5 178°; C3-S4-C5-O6 -3°; S4-C5-C7-C8 -95°; C5-C7-C8-C9 -112°	2.6
5	C2-C3-S4-C5 180°; C3-S4-C5-O6 -1°; S4-C5-C7-C8 -101°; C5-C7-C8-C9 -7°	4.6